Bonds broken and formed (computed, isolated molecules, 298.15 K, bond dissociation enthalpies in kJ/mol, ±2 kJ/mol):

CN=C(CCc1ccccc1)OC + S -> SCc1ccccc1 + CN=C(C)OC; broken C-C in CN=C(CCc1ccccc1)OC 300, S-H in S 380; formed C-S in SCc1ccccc1 261, C-H in CN=C(C)OC 399; ΔH 680 - 660 = 20 kJ/mol